**Computed geometry (isolated molecules, Å, at the energy minimum)**

30
C10H14F3NO2
H 0.86 3.25 0.08
F -2.56 -0.63 1.48
N 2.36 -4.40 -0.23
C -1.95 1.43 -0.76
F -1.20 -2.28 1.27
O -0.37 -0.21 1.31
C -1.31 -1.03 1.75
H 3.61 -1.42 0.87
C 0.16 2.42 0.14
H -1.91 -0.73 -0.92
H -2.76 1.54 -1.49
C 0.90 1.12 -0.14
F -1.20 -1.10 3.07
O 2.95 -1.10 0.25
H -2.42 1.42 0.23
H 1.72 0.97 0.56
H 1.42 -1.90 1.40
C -1.00 2.62 -0.84
H -0.60 2.70 -1.85
C 2.10 -3.31 0.03
H 1.35 1.17 -1.14
H -1.53 3.54 -0.62
H -0.23 2.40 1.16
C 0.72 -1.37 -0.57
H -0.01 -2.16 -0.74
C 1.79 -1.90 0.37
C -1.23 0.12 -1.01
H -0.85 0.11 -2.03
C -0.01 -0.10 -0.11
H 1.20 -1.16 -1.53

Structure: N#C[C@@H](O)CC1(OC(F)(F)F)CCCCC1

22
C4H7BN6O4
H -2.11 3.55 1.07
N 0.23 1.11 -0.49
C 2.65 -2.19 0.00
H 3.06 -3.34 -1.47
H -2.90 0.51 -0.21
H 3.06 -1.27 -0.42
N 1.18 0.20 -0.56
N -0.87 0.48 -0.15
C 2.94 -2.20 1.45
N -0.71 -0.83 0.04
H -2.30 0.56 1.99
H 0.72 -2.91 0.21
C 0.58 -0.96 -0.24
O -2.23 2.59 -1.94
O -2.16 3.73 0.13
H -2.24 3.48 -2.31
C -2.11 1.17 0.15
O 3.24 -3.34 -0.53
N 3.10 -2.17 2.60
B -2.15 2.60 -0.59
O -2.22 1.40 1.53
N 1.23 -2.18 -0.26

Structure: N#C[C@@H](O)Nc1nnn([C@@H](O)B(O)O)n1

28
C11H8F3N5O
H -3.14 -0.02 3.44
H -2.63 1.03 -3.31
F 2.81 1.00 -1.92
H 1.46 -1.16 -1.68
N -0.52 2.02 3.00
N 2.82 -3.13 0.37
F 3.99 -0.80 -2.10
H -2.08 2.06 4.34
N -0.96 -1.34 -1.83
C -1.50 0.82 -1.38
H 0.93 1.73 1.55
C -0.84 -0.35 -0.95
N -1.68 -0.81 -2.83
H -1.59 1.76 -0.87
H -1.92 -1.38 -3.62
C 2.05 -0.90 -0.79
H -0.02 -1.62 0.53
C -2.04 0.48 -2.60
F 3.99 0.33 -0.26
O 1.32 -0.10 0.09
C 2.50 -2.15 -0.15
C -2.23 0.37 3.01
C 3.24 -0.07 -1.27
C -0.58 0.20 1.47
C -1.64 1.52 3.51
C -0.03 -0.56 0.29
C 0.01 1.35 1.98
N -1.71 -0.30 1.98

Structure: N#C[C@@H](O[C@@H](c1cnccn1)c1cc[nH]n1)C(F)(F)F

23
C7H6N8OS
N 2.35 -1.79 -1.78
N -0.52 2.42 1.73
H -3.06 0.06 0.15
C -2.05 -0.61 -1.53
O -2.57 2.84 2.43
C -1.29 3.17 2.45
N 2.96 -0.49 -0.12
C 0.26 0.26 0.12
N -2.67 1.71 1.60
H 0.96 0.99 0.52
N -1.07 0.51 0.37
C -1.43 1.53 1.22
N -2.07 -0.76 -2.67
N 0.58 -0.78 -0.56
H -0.98 -2.42 0.32
S -2.14 -1.99 0.83
H 1.76 -2.26 -2.45
C -2.10 -0.41 -0.08
H 4.36 -2.29 -2.38
C 1.93 -0.97 -0.78
C 3.71 -1.75 -1.71
H -1.01 4.03 3.04
N 4.10 -0.99 -0.72

Structure: N#C[C@@H](S)N(/C=N/c1nnc[nH]1)c1ncon1

23
C7H6N8OS
H -1.55 -0.41 -2.08
C 0.54 -0.40 -1.15
C -1.00 1.97 0.28
C 1.17 -3.71 1.77
N -0.35 1.31 1.29
H -2.28 4.67 -0.88
N -1.19 3.32 0.40
C -1.95 3.66 -0.68
H 1.29 -4.46 2.53
N 3.03 -0.50 -1.96
C 0.17 0.14 1.28
H -0.86 3.89 1.15
N 1.26 -2.90 -0.25
N -1.61 1.54 -0.81
O 1.50 -4.03 0.53
C 1.93 -0.49 -1.61
H 0.46 -0.26 2.25
N 0.44 -0.75 0.27
N 0.75 -2.50 1.92
N -2.21 2.62 -1.41
S -0.58 -1.33 -2.23
C 0.82 -2.03 0.63
H 0.23 0.64 -1.24

Structure: N#C[C@@H](S)N(/C=N\c1nnc[nH]1)c1ncon1